Distorted molecules, computed positions (Å) and forces (meV/Å, ±9). Atoms in the order of the SMILES, hydrogens last

**C#C[C@H]1C=C[C@H](c2ccc(C)cc2)C=C1**

Energy above the relaxed shape: 7485 meV

29
positions, forces
C -4.733 3.084 -1.362 3946 -4157 829
C -3.823 2.129 -1.197 -7460 7623 -1707
C -2.873 1.112 -1.134 2440 -2992 -312
C -1.431 1.604 -1.811 -8399 -2338 -476
C -0.443 1.533 -1.026 5462 1870 -3838
C -0.158 1.072 0.313 -10241 6888 -1007
C 0.623 0.067 0.349 12586 -9328 3965
C 1.904 0.274 1.091 -552 -307 -1811
C 2.931 -0.830 1.100 882 13788 6445
C 2.723 -1.974 0.797 -5284 -11665 -6499
C 3.596 -3.136 0.872 4519 1814 -673
C 1.448 -2.294 0.095 -349 3048 -16
C 0.481 -1.322 -0.117 6337 3145 4480
C -1.551 0.768 0.922 3403 -550 5234
C -2.699 0.726 0.351 -856 950 -3222
H -5.527 3.911 -1.453 1884 -1918 267
H -3.257 0.125 -1.658 690 1944 584
H -1.710 1.691 -2.876 1512 760 631
H 0.409 1.910 -1.706 -37 -718 1766
H 0.189 1.955 0.738 974 1255 1597
H 2.195 1.349 1.526 -762 -2615 -996
H 3.721 -0.608 1.861 60 -2 -1265
H 3.335 -3.626 1.732 6 -1523 2345
H 4.738 -2.752 0.874 -2435 -1058 481
H 3.569 -3.845 0.077 -495 -198 -837
H 1.272 -3.097 -0.552 325 -1863 -93
H -0.336 -1.329 -0.584 -6400 -1765 -4185
H -1.425 0.543 2.108 -585 431 -2853
H -3.623 0.595 0.810 -1168 -519 1165

**F[C@@H](CS)c1cccs1**

Energy above the relaxed shape: 1159 meV

16
positions, forces
F -0.097 1.863 1.907 -900 -1885 -1359
C -0.702 0.766 0.992 -1744 3732 2052
C -1.633 1.577 0.094 1780 -2483 -2233
S -2.670 0.426 -0.971 245 694 690
C 0.326 0.057 0.367 2204 -4402 -232
C 0.592 -1.340 0.547 1988 3857 -3641
C 1.651 -1.734 -0.393 -2613 -4124 4471
C 2.201 -0.802 -1.064 2750 4377 -3601
S 1.396 0.707 -0.770 720 751 -706
H -1.293 0.133 1.633 5 -124 448
H -1.036 2.216 -0.559 -281 127 156
H -2.364 2.068 0.604 -1607 1622 1652
H -1.652 -0.168 -1.566 382 -228 -256
H 0.047 -2.012 1.082 -1446 -1505 1651
H 2.030 -2.734 -0.339 77 -423 -274
H 3.095 -0.825 -1.773 -1558 14 1182

**N#CC/C=C/C=C/C1CCC1**

Energy above the relaxed shape: 346 meV

24
positions, forces
N -3.926 2.921 1.586 -3200 -925 -873
C -2.873 3.227 1.851 3785 1097 985
C -1.501 3.600 2.250 500 -1809 104
C -0.418 2.607 1.736 -2677 867 13
C -0.695 1.574 0.959 -678 -1208 -318
C 0.281 0.621 0.493 1760 506 313
C 0.054 -0.441 -0.278 -2248 -185 81
C 1.024 -1.405 -0.763 1939 189 -1221
C 0.826 -2.917 -0.629 236 -272 1113
C 1.430 -3.154 -2.010 -632 455 -154
C 1.068 -1.664 -2.330 1408 -167 668
H -1.252 4.568 1.884 -26 867 -165
H -1.468 3.603 3.348 -30 195 -270
H 0.560 2.823 1.999 1725 467 548
H -1.718 1.304 0.710 -71 367 -8
H 1.326 0.825 0.795 -522 -149 -174
H -1.011 -0.643 -0.559 851 172 148
H 2.053 -1.106 -0.450 -652 -273 -84
H 1.272 -3.423 0.233 54 156 -114
H -0.228 -3.112 -0.584 -619 -275 -244
H 0.946 -3.931 -2.604 274 101 -73
H 2.504 -3.309 -1.943 -13 -11 -144
H 1.779 -1.078 -2.928 -187 -130 255
H 0.099 -1.559 -2.747 -977 -33 -387

**C=C(C)/C(C)=C\N**

Energy above the relaxed shape: 311 meV

18
positions, forces
C 0.449 -1.842 -0.407 1053 334 -99
C -0.316 -0.770 -0.156 39 -409 224
C -1.773 -0.944 0.119 -1207 -398 68
C 0.198 0.611 -0.130 -2660 -137 -1484
C -0.692 1.658 -0.774 256 714 44
C 1.324 0.991 0.394 2996 -255 1800
N 2.301 0.164 1.007 -2865 -2059 -3599
H 0.067 -2.854 -0.393 -70 114 -25
H 1.518 -1.695 -0.640 -679 -254 67
H -2.391 -0.499 -0.680 263 -6 313
H -2.086 -0.473 1.070 224 -123 -429
H -2.081 -2.011 0.160 435 609 21
H -0.215 2.661 -0.751 -192 -662 -7
H -1.665 1.771 -0.294 54 -139 199
H -0.912 1.428 -1.815 113 -103 -144
H 1.629 2.023 0.391 -81 267 -101
H 2.783 0.557 1.696 2269 2039 3286
H 1.987 -0.776 1.237 50 466 -133

**C=CCC1=C[C@@H]1S(C)(=O)=O**

Energy above the relaxed shape: 7686 meV

20
positions, forces
C -1.060 -0.766 -2.393 8571 2640 2803
C -0.104 -1.157 -1.434 -1725 4039 -5083
C 1.059 -0.325 -1.354 7324 2812 -2620
C 1.465 0.144 0.045 1923 -150 -3839
C 2.226 0.424 1.072 4542 -4811 -203
C 0.937 1.001 1.063 -2349 -8133 -32
S -0.318 0.112 1.786 -569 850 9118
C -1.861 0.799 1.266 1604 -8307 -5202
O -0.077 -1.323 1.886 -765 871 -2919
O -0.242 0.612 3.180 -522 343 -966
H -0.999 0.057 -3.110 797 -42 714
H -1.857 -1.216 -2.460 -8040 -4922 -620
H 0.018 -1.898 -0.758 -1144 -2753 1801
H 2.394 -0.931 -1.856 -3489 822 1408
H 1.289 0.634 -2.313 -1418 -2584 3280
H 3.164 -0.059 1.593 -2286 1559 -729
H 1.032 1.901 1.018 -1008 10655 -315
H -2.674 0.332 1.694 -1376 -742 1705
H -1.892 0.259 0.166 -303 1821 1920
H -1.865 1.755 1.185 231 6034 -220

**CC(C)[C@@H](O)C(=O)CCO**

Energy above the relaxed shape: 225 meV

24
positions, forces
C -0.755 0.639 -1.648 29 10 -38
C 0.429 -0.223 -1.229 -111 -178 70
C 1.369 -0.473 -2.402 -29 26 1
C 1.218 0.430 -0.078 233 -1113 -273
O 1.770 1.622 -0.505 -1859 3192 2175
C 0.360 0.567 1.161 78 153 -64
O 0.017 1.668 1.540 84 93 -87
C -0.014 -0.683 1.926 8 -4 -20
C -1.452 -0.647 2.391 -17 -8 -14
O -2.260 -0.774 1.227 14 6 18
H -0.408 1.616 -1.985 -7 -9 4
H -1.285 0.166 -2.474 3 9 9
H -1.461 0.779 -0.832 -19 -2 15
H 0.052 -1.184 -0.869 -31 -26 -33
H 0.830 -0.933 -3.230 2 -8 7
H 1.792 0.469 -2.749 -5 -17 2
H 2.190 -1.132 -2.120 18 -14 6
H 2.058 -0.229 0.175 -130 -258 112
H 1.236 2.328 0.083 1731 -1888 -1863
H 0.651 -0.725 2.793 -5 7 -19
H 0.165 -1.576 1.328 2 16 2
H -1.641 -1.470 3.084 12 16 -11
H -1.644 0.300 2.899 0 -8 -1
H -3.170 -0.596 1.465 -3 1 0